## Molecules heated until they break, 1.5 ps at each temperature, calculated

SMILES                                                          first breaks at (K)  bonds broken               pieces
CC(C)(C)POOPC1CC(PCN=[N+]=[N-])C1C(=O)ONO                       1000                 O–O                        C6H11N4O4P2 and C4H10OP
C=CC1COC(c2ccccc2)COC([N+](=O)[O-])CO1                          3200                 C–C and C–O                C12H14NO5 and C2H3
O=C(NBr)NS(=O)(=O)NC(=O)NBr                                     3200                 2 C–N and 2 N–S            2 CHNO, 2 HNBr and SO2
BNNOC(=O)[SiH]([SiH2]OOSS)[Si](PF)(C(=O)C#CCC=O)C(F)(F)Cl       1000                 O–O                        C7H11BClF3N2O5PSi3 and HS2O
[N-]=[N+]=NNC(=O)C#CC#CC1CCC1P                                  1800                 C–N and N=N                C9H8OP, HN2 and N2
CSSC12CC3CC(C1)CC(SSC)(C3)C2                                    none up to 4000      none                       C12H20S4
O=C(NNNc1ccccc1)S(=O)(=O)C(=O)NNNc1ccccc1                       1800                 2 C–S and 2 N–N            2 C6H7N2, 2 CHNO and SO2 (sulfur dioxide)
O=C(O)c1ccc2c(c1)C1(C(=O)O)c3ccccc3C2(C(=O)O)c2cc(C(=O)O)ccc21  none up to 4000      none                       C24H14O8
O=CPN=Nc1c(N=NPC=O)c(N=NPC=O)c(N=NPC=O)c(N=NPC=O)c1N=NPC=O      2500                 C–H, 4 C–N, C–P and 4 N–P  C7H4N4OP2, 4 CH2OP, 4 N2 (nitrogen) and CO
[N-]=[N+]=NS/N=N/[SiH2]S(=O)(=O)[SiH2]/N=N/SN=[N+]=[N-]         1800                 N=N, 2 N–S and 2 N–Si      Si2H4N3S2O2, 3 N2 (nitrogen) and NS
C=CC1C(C=C)C(C=C)C1C=C                                          3200                 2 C–C                      2 C6H8
C1CCC(NNNNC2CC(NNNNC3CCCCC3)CC(NNNNC3CCCCC3)C2)CC1              2500                 C–N and 2 N–N              C12H28N8, C6H13N2, C6H11 and H2N2

| SMILES | first breaks at (K) | bonds broken | pieces |
| --- | --- | --- | --- |
| C=COO/C=C/OOc1cc(NC(=O)OOOBr)c(SSBr)c2c(C(=O)C(=O)O[SiH2]C3CC3)c(C34CC(C3)C4)c(C34CC(C(F)(F)NNC(=O)O)(C3)C4)c(Oc3ccc(OOP)cc3)c12 | 1000 | Br–O and 4 O–O | C34H29BrF2N3O10S2Si, C2H3O, C2H2O2, PH2O, O2 and Br |
| O=CC12CC(C#Cc3sc(C#CC45CC(C=O)(C4)C5)c(C#CC45CC(C=O)(C4)C5)c3C#CC34CC(C=O)(C3)C4)(C1)C2 | 4000 | C~C, 2 C~S, 13 C–C and 4 C–H | C14H8OS, C10H3, 2 C4H5O, C3H4, CO and 3 H |
| Cl[SiH2]c1ccc(PBr)cc1 | none up to 4000 | none | C6H7BrClPSi |
| C1CC1[Si]1(C2CC2)O[Si](C2CC2)(C2CC2)O[Si](C2CC2)(C2CC2)O1 | 4000 | 3 C–C, 2 C–H, 2 C–Si and O–Si | C15H24O3Si3, C3H5 and H |
| FCc1ccc2ccc3ccc(CF)c4ccc1c2c34 | none up to 4000 | none | C18H12F2 |
| COSC(SOC)SOC | 3200 | 3 C–H, C–S and 2 O–S | C2H3OS2, 2 CH2O, HS and 2 H |
| CC(C)(OOC12CC(SC(=O)ONO)(C1)C2)C12CC3CC(CC(C3)C1)C2 | 2500 | 2 C–C, C–S and O–O | C10H15, C5H6O, C3H6O and CH2NO3S |
| O=C(NP)C12CC(C(=O)NP)(C1)C2 | 4000 | 4 C–C, C–H and N–P | C3H6NOP, C3H3, CHNO and H2P |
| CC(C)(NBC=O)c1csc(C(C)(C)NBC=O)c1C(C)(C)NBC=O | 3200 | B–C, C–H and C–N | C15H25B2N2O2S, BH2N, CO and H |
| CC12C3C4C5C3C1(C(F)(F)C(F)(F)N=[N+]=[N-])C5(NC(F)(F)Cl)C42 | 3200 | 4 C–C and C–F | C8H5ClF6N4 and C4H4 |
| O=C(SS/N=N/P)C1CCCC(C(=O)SS/N=N/P)C1 | 1800 | 2 N–P and 2 N–S | C8H10O2S4, 2 H2P and 2 N2 |
| N[SiH2]NNC(F)(F)[Si]1(NNP)O[SiH](Cl)O[Si](C=CC#CC(F)(F)[SiH3])(c2ccccc2)O1 | 2500 | C–F and C–Si | C11H15ClF3N2O3PSi4 and CH6FN3Si |